Calculated forces (±0.009 eV/Å), one bond to hydrogen stretched or pressed. Atoms in the order of the SMILES, hydrogens last

molecule                            bond     relaxed length (Å)  length (Å)  force on H, away from its neighbour (eV/Å)  energy above the relaxed shape (eV)
C=C[C@@H](OC(=O)Cc1ccco1)[C@H]1CO1  C14–H26  1.083               0.996       3.809                                       0.150
C#CCNC(=O)NOC(C)=O                  C3–H14   1.091               1.201       -2.572                                      0.157